Calculated reaction enthalpies from bond strengths (isolated molecules, 298.15 K, bond dissociation enthalpies in kcal/mol, machine-learned potential, ±0.5 kcal/mol)

CCc1cc(C)ccn1 + hydrogen fluoride, F → CCF + Cc1ccncc1
Broken: C-C in CCc1cc(C)ccn1 98.8, F-H in hydrogen fluoride, F 136.3
Formed: C-F in CCF 113.1, C-H in Cc1ccncc1 107.2
ΔH = 235.1 - 220.3 = 14.8 kcal/mol

CCc1cc(F)ccn1 + ammonia, N → CCc1cc(N)ccn1 + hydrogen fluoride, F
Broken: C-F in CCc1cc(F)ccn1 126.3, N-H in ammonia, N 107.2
Formed: C-N in CCc1cc(N)ccn1 105.7, F-H in hydrogen fluoride, F 136.3
ΔH = 233.5 - 242.0 = -8.5 kcal/mol

CCc1cc(N)ccn1 + hydrogen peroxide, OO → CCc1cc(O)ccn1 + hydroxylamine, NO
Broken: C-N in CCc1cc(N)ccn1 105.7, O-O in hydrogen peroxide, OO 50.1
Formed: C-O in CCc1cc(O)ccn1 112.3, N-O in hydroxylamine, NO 63.6
ΔH = 155.8 - 175.9 = -20.1 kcal/mol